Electron affinities of radicals (calculated, isolated molecules, 298.15 K, machine-learned potential, ±1.9 kJ/mol):

radical	anion	electron affinity (kJ/mol)
CP(C)C(=O)[CH]C=O	CP(C)C(=O)[CH-]C=O	298.7